## Computed isomers of C10H13N3O2S (isolated molecules, 298.15 K, machine-learned potential, ±3 kJ/mol)

| isomer | enthalpy above the lowest of these (kJ/mol) |
| --- | --- |
| CN(C)c1nc2ccc(S(C)(=O)=O)cc2[nH]1 | 0.0 |
| CC(=O)N[C@]12SCC[C@H]1OCc1n[nH]cc12 | 18.2 |
| CS(=O)(=O)C[C@](N)(C#N)c1ccc(N)cc1 | 32.4 |
| CC(C)(CC#N)c1cncc(S(N)(=O)=O)c1 | 33.8 |
| CN(C)CNS(=O)(=O)c1cccc(C#N)c1 | 93.9 |
| O=C(O[C@H]1CCSCNC1)c1cccnn1 | 126.2 |
| C#CN(C1CCCC1)S(=O)(=O)c1cc[nH]n1 | 300.6 |
| N#Cc1nonc1O[C@H]1CCCCCSC1 | 314.0 |